Enthalpies of isomers, calculated (isolated molecules, 298.15 K, ±0.011 eV)

C10H14N6OS

| isomer | enthalpy above the lowest of these (eV) |
| --- | --- |
| CS[C@@H]1CCCCN1C#C/C(=N/O)n1ncnn1 | 0.142 |
| CS[C@@H]1CCCCN1C#C/C(=N\O)n1ncnn1 | 0.000 |

C11H21NO

| isomer | enthalpy above the lowest of these (eV) |
| --- | --- |
| C=C(CO/C=C\C(C)(C)C)N(C)C | 0.048 |
| C=C(CO/C=C/C(C)(C)C)N(C)C | 0.000 |